**Computed enthalpies of isomers (isolated molecules, 298.15 K)**

**C19H29NO2S (±0.3 kcal/mol)**

isomer	relative enthalpy (kcal/mol)
O=C(C[C@H]1CCCC[C@H](C[C@H]2CCCCN2)SC1)c1ccco1	1.7
O=C(C[C@H]1CCCC[C@@H](C[C@@H]2CCCCN2)SC1)c1ccco1	1.2
O=C(C[C@H]1CCCC[C@H](C[C@@H]2CCCCN2)SC1)c1ccco1	0.6
O=C(C[C@H]1CCCC[C@@H](C[C@H]2CCCCN2)SC1)c1ccco1	0.0

**C9H16FNS (±0.2 kcal/mol)**

isomer	relative enthalpy (kcal/mol)
F[C@H]1SC[C@H]2CCCCCN[C@@H]21	3.1
F[C@H]1SC[C@H]2CCCCCN[C@H]21	3.1
F[C@H]1SC[C@@H]2CCCCCN[C@@H]21	0.9
F[C@H]1SC[C@@H]2CCCCCN[C@H]21	0.0

**C9H17BrN2OS (±0.2 kcal/mol)**

isomer	relative enthalpy (kcal/mol)
CC(=O)[C@H]1[C@H](C)[C@](S)(Br)[C@H]1N(C)CN	7.1
CC(=O)[C@H]1[C@@H](C)[C@](S)(Br)[C@H]1N(C)CN	6.3
CC(=O)[C@H]1[C@H](C)[C@](S)(Br)[C@@H]1N(C)CN	1.5
CC(=O)[C@H]1[C@H](C)[C@@](S)(Br)[C@@H]1N(C)CN	0.0

**C6H10N2O2S2 (±0.5 kcal/mol)**

isomer	relative enthalpy (kcal/mol)
O=[N+]([O-])[C@H]1CC[C@H]2SCN[C@]21S	52.0
CCSc1cnc(S(C)(=O)=O)[nH]1	2.7
CS(=O)(=O)[C@]1(N)C[C@@H](C#N)CS1	0.0

**C8H9F3O3S (±0.2 kcal/mol)**

isomer	relative enthalpy (kcal/mol)
CS(=O)(=O)[C@@H]1C=C[C@@H](OC(F)(F)F)C=C1	0.3
CS(=O)(=O)[C@@H]1C=C[C@H](OC(F)(F)F)C=C1	0.0

**C7H10N2 (±0.19 kcal/mol)**

isomer	relative enthalpy (kcal/mol)
C=CCN/C=C/CC#N	0.0
C=CCN/C=C\CC#N	0.0